Geometry and vibrations (calculated, isolated molecules, Å, at the energy minimum)

C[S@](=O)/C=C/[SiH3], C3H8OSSi:

Vibrational wavenumbers, cm⁻¹: 92, 113, 139, 167, 226, 242, 299, 371, 468, 621, 636, 690, 725, 798, 817, 944, 952, 956, 971, 978, 1005, 1124, 1167, 1294, 1330, 1454, 1473, 1614, 2254, 2258, 2260, 3045, 3118, 3153, 3159, 3161
Zero-point energy: 2.732 eV
Entropy at 298.15 K (vibrations below 60 cm^-1 counted as 60): 378.4 J/(mol K)
Rotational constants (GHz): 5.768, 1.017, 0.936

14
C[S@](=O)/C=C/[SiH3]
C -1.558 1.095 -1.723
S -0.965 1.678 -0.126
O 0.255 2.474 -0.384
C -0.432 0.077 0.453
C 0.860 -0.130 0.711
Si 1.510 -1.736 1.374
H -2.352 0.366 -1.571
H -0.718 0.659 -2.258
H -1.943 1.963 -2.253
H -1.222 -0.646 0.624
H 1.521 0.709 0.503
H 0.380 -2.671 1.537
H 2.495 -2.310 0.437
H 2.170 -1.525 2.676

C[S@](=O)/C=C\c1ccc(C#N)cc1, C10H9NOS:

Vibrational wavenumbers, cm⁻¹: 36, 55, 70, 111, 133, 183, 221, 233, 260, 302, 345, 401, 409, 416, 512, 545, 566, 599, 653, 670, 704, 715, 760, 789, 842, 864, 884, 952, 976, 981, 987, 1012, 1040, 1096, 1136, 1172, 1203, 1226, 1236, 1315, 1333, 1348, 1383, 1439, 1455, 1474, 1545, 1599, 1649, 1661, 2281, 3043, 3143, 3150, 3161, 3170, 3184, 3186, 3212, 3212
Zero-point energy: 4.478 eV
Entropy at 298.15 K (vibrations below 60 cm^-1 counted as 60): 465.8 J/(mol K)
Rotational constants (GHz): 1.816, 0.330, 0.298

22
C[S@](=O)/C=C\c1ccc(C#N)cc1
C 0.898 0.046 3.902
S 0.045 -0.361 2.378
O -0.617 -1.672 2.602
C 1.527 -0.649 1.432
C 1.575 -0.509 0.101
C 0.472 -0.146 -0.800
C -0.834 -0.611 -0.607
C -1.845 -0.237 -1.480
C -1.560 0.598 -2.560
C -2.604 0.985 -3.465
N -3.443 1.301 -4.199
C -0.255 1.047 -2.777
C 0.750 0.665 -1.905
H 0.130 0.231 4.649
H 1.499 0.940 3.748
H 1.513 -0.801 4.198
H 2.404 -0.962 1.985
H 2.535 -0.668 -0.379
H -1.057 -1.289 0.206
H -2.853 -0.599 -1.334
H -0.041 1.683 -3.623
H 1.762 1.007 -2.073

C[S@](=O)/C=C/c1ccncc1, C8H9NOS:

Vibrational wavenumbers, cm⁻¹: 21, 72, 101, 119, 202, 228, 253, 298, 356, 382, 401, 473, 531, 596, 677, 692, 741, 767, 798, 849, 864, 882, 952, 975, 979, 1001, 1005, 1008, 1090, 1105, 1124, 1187, 1241, 1261, 1262, 1322, 1331, 1366, 1444, 1454, 1472, 1530, 1599, 1643, 1670, 3044, 3151, 3152, 3161, 3174, 3175, 3180, 3196, 3199
Zero-point energy: 4.200 eV
Entropy at 298.15 K (vibrations below 60 cm^-1 counted as 60): 427.8 J/(mol K)
Rotational constants (GHz): 3.056, 0.401, 0.370

20
C[S@](=O)/C=C/c1ccncc1
C 0.974 -0.015 3.663
S -0.093 -1.216 2.853
O 0.765 -2.351 2.448
C -0.401 -0.242 1.403
C -0.013 -0.718 0.218
C -0.239 -0.085 -1.084
C -0.968 1.093 -1.258
C -1.123 1.610 -2.534
N -0.614 1.048 -3.637
C 0.079 -0.078 -3.467
C 0.292 -0.675 -2.230
H 0.415 0.902 3.841
H 1.281 -0.457 4.607
H 1.835 0.164 3.023
H -0.961 0.673 1.556
H 0.525 -1.661 0.224
H -1.416 1.607 -0.419
H -1.687 2.521 -2.685
H 0.485 -0.528 -4.364
H 0.863 -1.591 -2.157

C[S@](=O)/C=C\c1ccncc1, C8H9NOS:

Vibrational wavenumbers, cm⁻¹: 38, 58, 93, 160, 196, 232, 262, 300, 349, 388, 427, 486, 551, 619, 677, 706, 716, 752, 766, 830, 874, 902, 952, 979, 982, 990, 1006, 1013, 1094, 1097, 1117, 1176, 1224, 1246, 1274, 1332, 1367, 1383, 1443, 1455, 1474, 1529, 1594, 1638, 1661, 3043, 3144, 3149, 3160, 3169, 3173, 3178, 3192, 3194
Zero-point energy: 4.204 eV
Entropy at 298.15 K (vibrations below 60 cm^-1 counted as 60): 425.7 J/(mol K)
Rotational constants (GHz): 2.338, 0.543, 0.481

20
C[S@](=O)/C=C\c1ccncc1
C -3.380 -0.314 1.112
S -1.878 0.513 0.585
O -2.304 1.730 -0.153
C -1.427 -0.724 -0.615
C -0.159 -0.948 -0.983
C 1.041 -0.238 -0.517
C 2.228 -0.947 -0.328
C 3.356 -0.272 0.116
N 3.386 1.041 0.362
C 2.254 1.716 0.154
C 1.068 1.137 -0.283
H -3.124 -1.274 1.555
H -4.036 -0.435 0.252
H -3.848 0.330 1.852
H -2.239 -1.286 -1.060
H 0.018 -1.746 -1.696
H 2.270 -2.011 -0.513
H 4.282 -0.808 0.280
H 2.295 2.781 0.342
H 0.199 1.755 -0.463

CS/C=C/B(O)O, C3H7BO2S:

Vibrational wavenumbers, cm⁻¹: 33, 94, 102, 140, 191, 232, 295, 432, 492, 502, 549, 638, 739, 806, 832, 847, 974, 989, 1000, 1012, 1034, 1212, 1314, 1360, 1380, 1417, 1480, 1492, 1619, 3055, 3127, 3149, 3154, 3159, 3867, 3899
Zero-point energy: 2.890 eV
Entropy at 298.15 K (vibrations below 60 cm^-1 counted as 60): 390.6 J/(mol K)
Rotational constants (GHz): 6.223, 0.848, 0.750

14
CS/C=C/B(O)O
C 0.079 2.813 -1.172
S -1.131 1.838 -0.261
C -0.243 0.358 -0.050
C -0.706 -0.722 0.600
B 0.163 -1.996 0.736
O 1.406 -2.019 0.173
O -0.250 -3.122 1.399
H 0.322 2.339 -2.119
H 0.979 2.960 -0.580
H -0.381 3.779 -1.365
H 0.749 0.342 -0.489
H -1.703 -0.674 1.030
H 1.845 -2.858 0.327
H -1.128 -3.039 1.771